# Conformers (computed, isolated molecules, atoms numbered as in the SMILES, hydrogens last, ±0.1 kcal/mol)

## Nc1ccc(CSC(=O)CCF)cc1

conformer: shape | relative energy (kcal/mol)
1: H15-N1-C2-C3 28°; C4-C5-C6-S7 -75°; C5-C6-S7-C8 -81°; C6-S7-C8-O9 -6°; S7-C8-C10-C11 164° | 0.00
2: H15-N1-C2-C3 27°; C4-C5-C6-S7 -93°; C5-C6-S7-C8 -175°; C6-S7-C8-O9 1°; S7-C8-C10-C11 -137° | 0.27
3: H15-N1-C2-C3 156°; C4-C5-C6-S7 -95°; C5-C6-S7-C8 -179°; C6-S7-C8-O9 1°; S7-C8-C10-C11 -140° | 0.28
4: H15-N1-C2-C3 26°; C4-C5-C6-S7 -90°; C5-C6-S7-C8 180°; C6-S7-C8-O9 0°; S7-C8-C10-C11 179° | 0.68
5: H15-N1-C2-C3 -156°; C4-C5-C6-S7 -94°; C5-C6-S7-C8 176°; C6-S7-C8-O9 -2°; S7-C8-C10-C11 -62° | 1.54

## CN(C(N)=O)c1cnnnc1

1: C1-N2-C3-N4 166°; N2-C3-N4-H15 -30°; C1-N2-C6-C7 149° | 0.00
2: C1-N2-C3-N4 2°; N2-C3-N4-H15 171°; C1-N2-C6-C7 156° | 0.24

## CC[C@]1(OC(F)(F)F)[C@H]2CCCC[C@@]2(C#N)[C@H]1OCN

1: C1-C2-C3-O4 -179°; C2-C3-O4-C5 40°; C3-O4-C5-F6 164°; C14-C17-O18-C19 -139°; C17-O18-C19-N20 -58° | 0.00
2: C1-C2-C3-O4 68°; C2-C3-O4-C5 46°; C3-O4-C5-F6 -86°; C14-C17-O18-C19 -82°; C17-O18-C19-N20 179° | 0.22
3: C1-C2-C3-O4 -60°; C2-C3-O4-C5 -55°; C3-O4-C5-F6 -34°; C14-C17-O18-C19 -173°; C17-O18-C19-N20 64° | 0.86
4: C1-C2-C3-O4 -175°; C2-C3-O4-C5 44°; C3-O4-C5-F6 159°; C14-C17-O18-C19 -146°; C17-O18-C19-N20 77° | 1.58
5: C1-C2-C3-O4 -89°; C2-C3-O4-C5 60°; C3-O4-C5-F6 -81°; C14-C17-O18-C19 -125°; C17-O18-C19-N20 75° | 3.04

## CC[C@]1(OC(F)(F)F)[C@@H]2CCCC[C@@]2(C#N)[C@H]1OCN

1: C1-C2-C3-O4 60°; C2-C3-O4-C5 59°; C3-O4-C5-F6 -88°; C14-C17-O18-C19 -93°; C17-O18-C19-N20 -178°; C3 on C9 equatorial; C15 on C14 axial; C17 on C14 equatorial | 0.00
2: C1-C2-C3-O4 65°; C2-C3-O4-C5 -125°; C3-O4-C5-F6 166°; C14-C17-O18-C19 -171°; C17-O18-C19-N20 -175°; C3 on C9 equatorial; C15 on C14 axial; C17 on C14 equatorial | 0.30
3: C1-C2-C3-O4 -55°; C2-C3-O4-C5 -67°; C3-O4-C5-F6 -166°; C14-C17-O18-C19 -89°; C17-O18-C19-N20 -75°; C3 on C9 equatorial; C15 on C14 axial; C17 on C14 equatorial | 1.40
4: C1-C2-C3-O4 65°; C2-C3-O4-C5 -124°; C3-O4-C5-F6 -75°; C14-C17-O18-C19 -171°; C17-O18-C19-N20 67°; C3 on C9 equatorial; C15 on C14 axial; C17 on C14 equatorial | 1.87

## C[C@H](Cl)P(C)C

conformer: shape; relative energy (kcal/mol)
1: C1-C2-P4-C5 175°; 0.00
2: C1-C2-P4-C5 -70°; 0.94
3: C1-C2-P4-C5 48°; 2.30

## CC(=O)N1CC[C@H](C(C)(C)C)C1

conformer: shape | relative energy (kcal/mol)
1: C1-C2-N4-C5 1°; C6-C7-C8-C9 63° | 0.00
2: C1-C2-N4-C5 179°; C6-C7-C8-C9 63° | 0.04
3: C1-C2-N4-C5 -1°; C6-C7-C8-C9 61° | 1.36
4: C1-C2-N4-C5 -178°; C6-C7-C8-C9 62° | 1.58